Acidities (calculated, gas phase, 298.15 K, machine-learned potential, ±0.5 kcal/mol)

**CC(C)CC=O**

| ion formed | atom | deprotonation enthalpy (kcal/mol) |
| --- | --- | --- |
| CC(C)[CH-]C=O | C | 363.8 |

**C#CCN=CC**

| ion formed | atom | deprotonation enthalpy (kcal/mol) |
| --- | --- | --- |
| [C-]#CCN=CC | C | 378.6 |

**CC1CCC(C=NO)C1**

| ion formed | atom | deprotonation enthalpy (kcal/mol) |
| --- | --- | --- |
| CC1CCC(C=N[O-])C1 | O | 363.8 |

**C#Cc1cnc(F)nc1**

| ion formed | atom | deprotonation enthalpy (kcal/mol) |
| --- | --- | --- |
| [C-]#Cc1cnc(F)nc1 | C | 359.4 |

**CC(=O)CC(=O)CCl**

| ion formed | atom | deprotonation enthalpy (kcal/mol) |
| --- | --- | --- |
| CC(=O)[CH-]C(=O)CCl | C | 334.1 |
| CC(=O)CC(=O)[CH-]Cl | C | 347.8 |
| [CH2-]C(=O)CC(=O)CCl | C | 353.8 |

**OCN1CCOC(F)C1**

| ion formed | atom | deprotonation enthalpy (kcal/mol) |
| --- | --- | --- |
| [O-]CN1CCOC(F)C1 | O | 363.7 |

**OCCC(O)CC1CC1**

| ion formed | atom | deprotonation enthalpy (kcal/mol) |
| --- | --- | --- |
| [O-]C(CCO)CC1CC1 | O | 357.6 |
| [O-]CCC(O)CC1CC1 | O | 359.8 |